Computed vibrations (gas phase, harmonic):

C=CC(=C)/C=C/[S@](C)=O, C7H10OS:

Vibrational wavenumbers, cm⁻¹: 42, 84, 113, 146, 154, 226, 234, 277, 312, 374, 452, 470, 486, 565, 662, 693, 763, 772, 830, 869, 916, 937, 952, 976, 989, 1001, 1018, 1059, 1121, 1190, 1296, 1323, 1330, 1353, 1425, 1454, 1469, 1472, 1635, 1665, 1683, 3044, 3151, 3151, 3153, 3156, 3161, 3163, 3175, 3245, 3248
Zero-point energy: 397 kJ/mol
Entropy at 298.15 K (vibrations below 60 cm^-1 counted as 60): 421.2 J/(mol K)
Rotational constants (GHz): 2.561, 0.698, 0.625

C=CC(=C)/C=C\[S@](C)=O, C7H10OS:

Vibrational wavenumbers, cm⁻¹: 39, 69, 124, 141, 153, 212, 271, 289, 316, 358, 395, 485, 542, 583, 669, 698, 730, 772, 789, 881, 918, 936, 950, 962, 983, 991, 1016, 1060, 1106, 1186, 1297, 1323, 1330, 1390, 1429, 1452, 1468, 1473, 1638, 1656, 1684, 3043, 3142, 3151, 3154, 3155, 3156, 3162, 3166, 3249, 3250
Zero-point energy: 397 kJ/mol
Entropy at 298.15 K (vibrations below 60 cm^-1 counted as 60): 420.8 J/(mol K)
Rotational constants (GHz): 2.785, 0.767, 0.689

CO[C@@H]1C=C[C@H](F)C=C1, C7H9FO:

Vibrational wavenumbers, cm⁻¹: 50, 97, 184, 187, 290, 323, 348, 431, 496, 534, 575, 664, 742, 752, 917, 931, 943, 978, 1002, 1012, 1040, 1050, 1125, 1135, 1176, 1186, 1207, 1227, 1343, 1351, 1361, 1386, 1422, 1442, 1478, 1499, 1518, 1688, 1733, 3018, 3034, 3036, 3080, 3147, 3170, 3170, 3190, 3192
Zero-point energy: 388 kJ/mol
Entropy at 298.15 K (vibrations below 60 cm^-1 counted as 60): 378.6 J/(mol K)
Rotational constants (GHz): 3.061, 1.133, 1.071

CO[C@@H]1C=C[C@@H](F)C=C1, C7H9FO:

Vibrational wavenumbers, cm⁻¹: 49, 94, 169, 178, 260, 336, 390, 456, 477, 497, 566, 703, 745, 765, 901, 927, 942, 984, 993, 1011, 1043, 1045, 1132, 1134, 1178, 1187, 1209, 1226, 1342, 1360, 1364, 1398, 1428, 1445, 1475, 1498, 1520, 1689, 1728, 3014, 3034, 3039, 3074, 3146, 3167, 3168, 3187, 3189
Zero-point energy: 388 kJ/mol
Entropy at 298.15 K (vibrations below 60 cm^-1 counted as 60): 379.7 J/(mol K)
Rotational constants (GHz): 3.540, 1.096, 0.991